Vibrations (calculated, isolated molecules, harmonic)

**O=C[C@H]1C[C@H](F)C[C@@H]1OC(F)(F)F, C7H8F4O2**

Harmonic vibrations (cm^-1): 28, 39, 51, 82, 112, 156, 220, 234, 331, 347, 379, 410, 444, 486, 582, 622, 641, 689, 703, 796, 815, 864, 883, 898, 957, 993, 1012, 1016, 1047, 1085, 1114, 1134, 1185, 1195, 1237, 1257, 1270, 1301, 1321, 1326, 1345, 1353, 1380, 1395, 1419, 1438, 1466, 1489, 1777, 2942, 3054, 3072, 3087, 3105, 3116, 3132, 3145
Zero-point energy: 401 kJ/mol
Entropy at 298.15 K (vibrations below 60 cm^-1 counted as 60): 458.7 J/(mol K)
Rotational constants (GHz): 1.107, 0.622, 0.477

**O=C[C@H]1C[C@@H](F)C[C@H]1OC(F)(F)F, C7H8F4O2**

Harmonic vibrations (cm^-1): 30, 33, 53, 74, 105, 183, 189, 237, 300, 398, 410, 427, 446, 492, 552, 621, 631, 667, 712, 783, 818, 845, 866, 896, 957, 994, 1005, 1023, 1044, 1082, 1096, 1162, 1182, 1195, 1238, 1264, 1281, 1293, 1307, 1326, 1334, 1362, 1375, 1403, 1418, 1426, 1468, 1491, 1785, 2936, 3028, 3060, 3088, 3099, 3107, 3142, 3148
Zero-point energy: 400 kJ/mol
Entropy at 298.15 K (vibrations below 60 cm^-1 counted as 60): 459.4 J/(mol K)
Rotational constants (GHz): 1.028, 0.646, 0.492

**O=C[C@H]1C[C@@H](F)C[C@@H]1OC(F)(F)F, C7H8F4O2**

Harmonic vibrations (cm^-1): 20, 41, 77, 86, 120, 147, 208, 229, 293, 372, 397, 435, 451, 486, 582, 632, 659, 688, 738, 768, 836, 842, 879, 908, 917, 966, 989, 1010, 1051, 1090, 1097, 1120, 1185, 1194, 1242, 1251, 1270, 1276, 1310, 1317, 1340, 1354, 1370, 1388, 1412, 1426, 1466, 1482, 1780, 2945, 3066, 3074, 3091, 3116, 3127, 3137, 3150
Zero-point energy: 400 kJ/mol
Entropy at 298.15 K (vibrations below 60 cm^-1 counted as 60): 456.8 J/(mol K)
Rotational constants (GHz): 1.444, 0.487, 0.438

**O=C[C@H]1C[C@H](N[C@H]2OCCCCC[C@@]2(O)F)C[C@@H]1O, C13H22FNO4**

Harmonic vibrations (cm^-1): 22, 30, 57, 65, 83, 115, 128, 152, 177, 222, 234, 247, 260, 286, 290, 302, 308, 336, 350, 368, 391, 426, 450, 455, 463, 540, 550, 606, 623, 626, 658, 750, 762, 775, 796, 822, 835, 858, 859, 879, 888, 905, 919, 960, 977, 983, 991, 1014, 1022, 1027, 1039, 1058, 1091, 1103, 1112, 1130, 1142, 1160, 1173, 1184, 1191, 1192, 1199, 1230, 1250, 1252, 1263, 1291, 1294, 1308, 1314, 1318, 1327, 1341, 1349, 1365, 1382, 1387, 1393, 1403, 1412, 1416, 1417, 1422, 1426, 1472, 1481, 1482, 1488, 1490, 1498, 1505, 1510, 1516, 1776, 2914, 2985, 3022, 3028, 3034, 3040, 3045, 3052, 3059, 3059, 3060, 3071, 3072, 3083, 3090, 3103, 3122, 3136, 3144, 3507, 3685, 3835
Zero-point energy: 930 kJ/mol
Entropy at 298.15 K (vibrations below 60 cm^-1 counted as 60): 571.9 J/(mol K)
Rotational constants (GHz): 0.734, 0.204, 0.189

**O=C[C@H]1C[C@H](O)[C@H]1S(=O)(=O)c1ccc2cncnc2c1, C13H12N2O4S**

Harmonic vibrations (cm^-1): 22, 40, 48, 82, 97, 108, 137, 144, 179, 197, 237, 267, 286, 314, 330, 351, 374, 391, 393, 426, 455, 471, 478, 524, 541, 553, 591, 636, 666, 687, 707, 784, 795, 804, 832, 875, 900, 911, 933, 945, 952, 961, 980, 994, 1011, 1019, 1027, 1079, 1092, 1103, 1133, 1159, 1166, 1182, 1208, 1214, 1232, 1263, 1265, 1270, 1273, 1280, 1327, 1338, 1343, 1371, 1390, 1413, 1430, 1431, 1441, 1475, 1493, 1518, 1603, 1624, 1662, 1771, 2966, 3044, 3083, 3101, 3126, 3149, 3154, 3188, 3196, 3210, 3215, 3816
Zero-point energy: 630 kJ/mol
Entropy at 298.15 K (vibrations below 60 cm^-1 counted as 60): 554.6 J/(mol K)
Rotational constants (GHz): 0.657, 0.187, 0.166